Heats of reaction (calculated, isolated molecules, 298.15 K, ±2 kJ/mol)

{"reaction": "FC(F)C1CC1[SiH3] + C (methane) = CC1CC1[SiH3] + FCF", "type": "exchange of groups with methane", "delta_h_kj_per_mol": 36, "gibbs_energy_of_reaction_kj_per_mol": 28}
{"reaction": "FC(F)C1CC1[SiH3] + [H][H] (hydrogen) = CC([SiH3])CC(F)F", "type": "opening of the three-membered ring with hydrogen", "delta_h_kj_per_mol": -139, "gibbs_energy_of_reaction_kj_per_mol": -106}
{"reaction": "FC1CC1 (fluorocyclopropane) + ClCl (chlorine) = FC1(Cl)CC1 + Cl (hydrogen chloride)", "type": "chlorination of a saturated carbon", "delta_h_kj_per_mol": -120, "gibbs_energy_of_reaction_kj_per_mol": -118}
{"reaction": "FC1CC1 (fluorocyclopropane) + ClCl (chlorine) = FC1CC1Cl + Cl (hydrogen chloride)", "type": "chlorination of a saturated carbon", "delta_h_kj_per_mol": -113, "gibbs_energy_of_reaction_kj_per_mol": -111}
{"reaction": "N#CC1CC1 (cyanocyclopropane) + C (methane) = C#N (hydrogen cyanide) + CC1CC1 (methylcyclopropane)", "type": "exchange of groups with methane", "delta_h_kj_per_mol": 41, "gibbs_energy_of_reaction_kj_per_mol": 40}
{"reaction": "N#CC1CC1 (cyanocyclopropane) + [H][H] (hydrogen) = CC(C)C#N", "type": "opening of the three-membered ring with hydrogen", "delta_h_kj_per_mol": -158, "gibbs_energy_of_reaction_kj_per_mol": -125}
{"reaction": "N#CC1CC1CO + ClCl (chlorine) = N#CC1CC1C(O)Cl + Cl (hydrogen chloride)", "type": "chlorination of a saturated carbon", "delta_h_kj_per_mol": -137, "gibbs_energy_of_reaction_kj_per_mol": -136}
{"reaction": "N#CC1CC1CO + ClCl (chlorine) = N#CC1C(Cl)C1CO + Cl (hydrogen chloride)", "type": "chlorination of a saturated carbon", "delta_h_kj_per_mol": -106, "gibbs_energy_of_reaction_kj_per_mol": -104}
{"reaction": "N#CCC1CC1 (cyanomethylcyclopropane) + C (methane) = CC#N (acetonitrile) + CC1CC1 (methylcyclopropane)", "type": "exchange of groups with methane", "delta_h_kj_per_mol": 8, "gibbs_energy_of_reaction_kj_per_mol": 3}
{"reaction": "N#CCC1CC1 (cyanomethylcyclopropane) + C (methane) = C#N (hydrogen cyanide) + CCC1CC1 (ethylcyclopropane)", "type": "exchange of groups with methane", "delta_h_kj_per_mol": 41, "gibbs_energy_of_reaction_kj_per_mol": 39}
{"reaction": "N#CCC1CC1C(=O)O + ClCl (chlorine) = N#CC(Cl)C1CC1C(=O)O + Cl (hydrogen chloride)", "type": "chlorination of a saturated carbon", "delta_h_kj_per_mol": -99, "gibbs_energy_of_reaction_kj_per_mol": -95}
{"reaction": "N#CCC1CC1C(=O)O + [H][H] (hydrogen) = CC(CC#N)CC(=O)O", "type": "opening of the three-membered ring with hydrogen", "delta_h_kj_per_mol": -150, "gibbs_energy_of_reaction_kj_per_mol": -116}